Calculated bonds broken and formed (gas phase, 298.15 K, bond dissociation enthalpies in kcal/mol, ±0.6 kcal/mol):

C#CC=CC1CC1Cc1ccccc1 + Cl (hydrogen chloride) -> ClC=CC1CC1Cc1ccccc1 + C#C (acetylene); broken C-C in C#CC=CC1CC1Cc1ccccc1 141.6, Cl-H in Cl (hydrogen chloride) 103.0; formed C-Cl in ClC=CC1CC1Cc1ccccc1 97.7, C-H in C#C (acetylene) 133.2; ΔH 244.6 - 230.9 = 13.7 kcal/mol

C#CC=CC1CC1OC + S (hydrogen sulfide) -> COC1CC1S + C#CC=C (vinylacetylene); broken C-C in C#CC=CC1CC1OC 114.7, S-H in S (hydrogen sulfide) 90.9; formed C-S in COC1CC1S 83.8, C-H in C#CC=C (vinylacetylene) 113.0; ΔH 205.6 - 196.8 = 8.8 kcal/mol